Computed tautomeric equilibria (isolated molecules, 298.15 K, machine-learned potential, ±0.02 eV):

tautomer A: tautomer B, ΔH (A to B) (eV), ΔG (A to B) (eV), B at equilibrium (%)
- CC(=O)NC(F)C[Si](C)(C)C: CC(O)=NC(F)C[Si](C)(C)C, 0.478, 0.513, <1
- CC(=O)NC(F)C[Si](C)(C)C: C=C(O)NC(F)C[Si](C)(C)C, 0.974, 1.012, <1
- COC(=O)c1cc(C(C)C)n[nH]1: COC(=O)C1C=C(C(C)C)N=N1, 1.342, 1.336, <1
- COC(=O)c1cc(C(C)C)n[nH]1: COC(O)=C1C=C(C(C)C)N=N1, 1.392, 1.409, <1
- COC(=O)c1cc(C(C)C)n[nH]1: COC(=O)c1cc(C(C)C)[nH]n1, 0.109, 0.114, 1
- COCc1cc(C(=O)OC)n[nH]1: COCc1cc(C(=O)OC)[nH]n1, -0.086, -0.093, 97
- COCc1cc(C(=O)OC)n[nH]1: COCC1=CC(=C(O)OC)N=N1, 1.322, 1.328, <1
- COCc1cc(C(=O)OC)n[nH]1: COCC1=CC(C(=O)OC)N=N1, 1.302, 1.277, <1